## Computed effects of one substituent (isolated molecules, 298.15 K, machine-learned potential, ±0.4 kcal/mol)

### Addition of bromine to the C=C bond with BrBr

substituent: molecule; product; reaction enthalpy (kcal/mol)
- bromo: CSC1C=C1Br; CSC1C(Br)C1(Br)Br; -43.9
- H: CSC1C=C1; CSC1C(Br)C1Br; -47.5
- trifluoromethoxy: CSC1C=C1OC(F)(F)F; CSC1C(Br)C1(Br)OC(F)(F)F; -44.8
- chloromethyl: CSC1C=C1CCl; CSC1C(Br)C1(Br)CCl; -47.1
- 4-pyridyl: CSC1C=C1c1ccncc1; CSC1C(Br)C1(Br)c1ccncc1; -42.4
- silyl: CSC1C=C1[SiH3]; CSC1C(Br)C1([SiH3])Br; -43.0
- acetamido: CSC1C=C1NC(C)=O; CSC1C(Br)C1(Br)NC(C)=O; -44.5
- propynyl: CC#CC1=CC1SC; CC#CC1(Br)C(Br)C1SC; -42.0

### Bond dissociation enthalpy

substituent: molecule; product; bond dissociation enthalpy (kcal/mol)
- aminomethyl: NCc1nccc(C(=O)O)n1; NCc1n[c]cc(C(=O)O)n1 + [H]; 107.6
- carbamoyl: NC(=O)c1nccc(C(=O)O)n1; NC(=O)c1n[c]cc(C(=O)O)n1 + [H]; 108.6
- mercapto: O=C(O)c1ccnc(S)n1; O=C(O)c1c[c]nc(S)n1 + [H]; 108.1
- H: O=C(O)c1ccncn1; O=C(O)c1c[c]ncn1 + [H]; 108.0
- nitro: O=C(O)c1ccnc([N+](=O)[O-])n1; O=C(O)c1c[c]nc([N+](=O)[O-])n1 + [H]; 109.6
- cyano: N#Cc1nccc(C(=O)O)n1; N#Cc1n[c]cc(C(=O)O)n1 + [H]; 109.2
- dimethylamino: CN(C)c1nccc(C(=O)O)n1; CN(C)c1n[c]cc(C(=O)O)n1 + [H]; 106.6
- hydroxymethyl: O=C(O)c1ccnc(CO)n1; O=C(O)c1c[c]nc(CO)n1 + [H]; 108.7
- methoxy: COc1nccc(C(=O)O)n1; COc1n[c]cc(C(=O)O)n1 + [H]; 108.0
- ethyl: CCc1nccc(C(=O)O)n1; CCc1n[c]cc(C(=O)O)n1 + [H]; 107.3
- methoxycarbonyl: COC(=O)c1nccc(C(=O)O)n1; COC(=O)c1n[c]cc(C(=O)O)n1 + [H]; 108.1
- methylthio: CSc1nccc(C(=O)O)n1; CSc1n[c]cc(C(=O)O)n1 + [H]; 107.7
- acetoxy: CC(=O)Oc1nccc(C(=O)O)n1; CC(=O)Oc1n[c]cc(C(=O)O)n1 + [H]; 108.7
- hydroxy: O=C(O)c1ccnc(O)n1; O=C(O)c1c[c]nc(O)n1 + [H]; 108.6
- trifluoromethyl: O=C(O)c1ccnc(C(F)(F)F)n1; O=C(O)c1c[c]nc(C(F)(F)F)n1 + [H]; 109.0
- bromo: O=C(O)c1ccnc(Br)n1; O=C(O)c1c[c]nc(Br)n1 + [H]; 108.7
- acetamido: CC(=O)Nc1nccc(C(=O)O)n1; CC(=O)Nc1n[c]cc(C(=O)O)n1 + [H]; 107.9
- carboxy: O=C(O)c1ccnc(C(=O)O)n1; O=C(O)c1c[c]nc(C(=O)O)n1 + [H]; 109.6
- methylsulfonyl: CS(=O)(=O)c1nccc(C(=O)O)n1; CS(=O)(=O)c1n[c]cc(C(=O)O)n1 + [H]; 109.3
- cyclopropyl: O=C(O)c1ccnc(C2CC2)n1; O=C(O)c1c[c]nc(C2CC2)n1 + [H]; 107.2

- vinyl: C=CCC(C)CN; C=C[CH]C(C)CN + [H]; 85.8
- cyclopropyl: CC(CN)CC1CC1; CC([CH]C1CC1)CN + [H]; 96.9
- bromo: CC(CN)CBr; CC([CH]Br)CN + [H]; 99.2
- dimethylamino: CC(CN)CN(C)C; CC([CH]N(C)C)CN + [H]; 92.6
- mercapto: CC(CN)CS; CC([CH]S)CN + [H]; 94.5
- isopropyl: CC(C)CC(C)CN; CC(C)[CH]C(C)CN + [H]; 98.9
- amino: CC(CN)CN; CC([CH]N)CN + [H]; 91.4
- trifluoromethyl: CC(CN)CC(F)(F)F; CC([CH]C(F)(F)F)CN + [H]; 102.1
- phenyl: CC(CN)Cc1ccccc1; CC([CH]c1ccccc1)CN + [H]; 88.0
- carbamoyl: CC(CN)CC(N)=O; CC([CH]C(N)=O)CN + [H]; 95.9
- nitro: CC(CN)C[N+](=O)[O-]; CC([CH][N+](=O)[O-])CN + [H]; 97.4
- tert-butyl: CC(CN)CC(C)(C)C; CC([CH]C(C)(C)C)CN + [H]; 97.1
- carboxy: CC(CN)CC(=O)O; CC([CH]C(=O)O)CN + [H]; 95.8
- H: CC(C)CN; [CH2]C(C)CN + [H]; 101.5
- acetyl: CC(=O)CC(C)CN; CC(=O)[CH]C(C)CN + [H]; 93.3
- methyl: CCC(C)CN; C[CH]C(C)CN + [H]; 98.5
- acetamido: CC(=O)NCC(C)CN; CC(=O)N[CH]C(C)CN + [H]; 91.9
- methylthio: CSCC(C)CN; CS[CH]C(C)CN + [H]; 92.0
- ethyl: CCCC(C)CN; CC[CH]C(C)CN + [H]; 98.4
- hydroxy: CC(CN)CO; CC([CH]O)CN + [H]; 92.9